Conformers of CN(C)C[C@@H]1N[C@H](/N=N/c2nc(C#N)n[nH]2)[C@@H](O)[C@@H]1Cl (computed, isolated molecules, atoms numbered as in the SMILES, hydrogens last, ±0.4 kJ/mol)

conformer,shape,energy above the lowest (kJ/mol)
1,C1-N2-C4-C5 -83°; N2-C4-C5-N6 -54°; N6-C7-N8-N9 117°; N8-N9-C10-N11 7°; C7-C17-O18-H34 -173°,0.00
2,C1-N2-C4-C5 -75°; N2-C4-C5-N6 -49°; N6-C7-N8-N9 124°; N8-N9-C10-N11 13°; C7-C17-O18-H34 42°; hydrogen bond N6-H···N2 2.30 Å,4.47
3,C1-N2-C4-C5 -157°; N2-C4-C5-N6 179°; N6-C7-N8-N9 125°; N8-N9-C10-N11 180°; C7-C17-O18-H34 -72°,5.78
4,C1-N2-C4-C5 -66°; N2-C4-C5-N6 -49°; N6-C7-N8-N9 141°; N8-N9-C10-N11 175°; C7-C17-O18-H34 -58°,6.71
5,C1-N2-C4-C5 -155°; N2-C4-C5-N6 -177°; N6-C7-N8-N9 138°; N8-N9-C10-N11 175°; C7-C17-O18-H34 46°,14.64